Computed positions (Å), relaxed positions (Å), forces (eV/Å, ±0.009) and work on the way back, half of force times distance (eV), distorted molecules. Atoms in the order of the SMILES, hydrogens last

## C=CS[C@H](C=C)CCl

17
positions, relaxed positions, forces, work
C -1.40 1.30 -2.32 -1.40 1.30 -2.32 1.08 -1.89 0.98 0.00
C -0.52 0.53 -1.59 -0.52 0.62 -1.60 -0.59 6.42 -1.18 0.29
S 0.84 1.38 -0.80 0.84 1.38 -0.80 -0.56 -0.78 -0.20 0.00
C 0.98 0.36 0.71 0.98 0.36 0.71 0.14 0.09 0.03 0.00
C 1.26 -1.07 0.34 1.26 -1.07 0.34 0.00 0.03 0.02 0.00
C 0.43 -2.10 0.53 0.43 -2.10 0.53 0.01 -0.01 0.00 0.00
C -0.23 0.60 1.58 -0.23 0.60 1.58 -0.02 0.03 0.00 0.00
Cl -0.02 -0.09 3.22 -0.02 -0.09 3.22 0.00 -0.01 0.02 0.00
H -1.37 2.38 -2.39 -1.37 2.38 -2.39 0.18 -0.10 0.16 0.00
H -2.17 0.78 -2.88 -2.17 0.78 -2.88 -0.09 0.09 -0.08 0.00
H -0.56 -0.46 -1.53 -0.56 -0.46 -1.53 -0.16 -3.82 0.20 0.00
H 1.86 0.78 1.20 1.86 0.78 1.20 0.01 -0.03 0.05 0.00
H 2.20 -1.23 -0.17 2.20 -1.23 -0.17 0.00 0.00 -0.01 0.00
H 0.71 -3.09 0.21 0.71 -3.09 0.21 0.00 0.01 0.01 0.00
H -0.51 -1.99 1.04 -0.51 -1.99 1.04 0.00 -0.01 0.00 0.00
H -1.13 0.17 1.15 -1.13 0.17 1.15 0.01 0.00 0.00 0.00
H -0.38 1.67 1.71 -0.38 1.67 1.71 0.00 -0.02 0.00 0.00

Sum of the work: 0.29 eV. Energy above the relaxed shape: 0.27 eV

## O=C(O)N(Br)Br

7
positions, relaxed positions, forces, work
O 1.14 -1.02 -0.60 1.12 -1.03 -0.61 0.56 -0.68 -0.61 0.00
C 0.35 -0.40 0.04 0.34 -0.39 0.03 -0.53 1.07 0.91 0.00
O 0.39 -0.29 1.39 0.35 -0.28 1.37 -4.02 2.56 -2.15 0.11
N -0.76 0.26 -0.53 -0.78 0.26 -0.52 0.17 -0.27 1.08 0.00
Br -0.60 0.54 -2.34 -0.64 0.54 -2.35 0.04 0.09 -0.51 0.00
Br -1.49 1.73 0.39 -1.48 1.72 0.40 0.15 -0.23 -0.10 0.00
H 1.09 -0.78 1.65 1.09 -0.82 1.67 3.63 -2.54 1.37 0.06

Sum of the work: 0.19 eV. Energy above the relaxed shape: 0.20 eV

## CC(=O)OOC(=O)CO

15
positions, relaxed positions, forces, work
C 0.38 2.61 -1.42 0.39 2.62 -1.41 1.17 0.41 -0.07 0.01
C 0.65 1.46 -0.52 0.65 1.45 -0.52 0.31 -0.76 0.95 0.00
O 0.93 1.42 0.66 0.92 1.45 0.64 -0.40 0.31 -1.33 0.02
O 0.54 0.30 -1.30 0.52 0.30 -1.27 -0.36 0.57 0.47 0.01
O 0.72 -0.83 -0.46 0.73 -0.86 -0.45 0.48 -0.81 0.29 0.02
C -0.37 -1.11 0.32 -0.38 -1.11 0.30 -0.05 0.38 -0.91 0.01
O -1.40 -0.52 0.27 -1.40 -0.50 0.25 -0.42 0.47 0.01 0.00
C -0.10 -2.27 1.19 -0.10 -2.28 1.21 -0.43 -0.55 0.91 0.01
O -1.33 -2.69 1.81 -1.29 -2.71 1.82 2.03 -1.25 -0.20 0.05
H 0.89 2.45 -2.38 0.86 2.47 -2.39 -0.44 0.15 0.48 0.01
H -0.67 2.73 -1.54 -0.68 2.71 -1.55 -0.75 -0.13 -0.27 0.01
H 0.75 3.52 -0.93 0.77 3.51 -0.93 0.09 -0.14 -0.11 0.00
H 0.34 -3.10 0.63 0.33 -3.10 0.65 -0.17 0.06 0.05 0.00
H 0.62 -1.96 1.95 0.63 -1.94 1.95 0.00 -0.05 -0.01 0.00
H -1.94 -2.00 1.71 -1.94 -1.99 1.71 -1.06 1.33 -0.28 0.01

Sum of the work: 0.16 eV. Energy above the relaxed shape: 0.13 eV